# Calculated effects of one substituent (gas phase, 298.15 K, ±0.5 kcal/mol)

## Bond dissociation enthalpy

substituent: molecule; product; bond dissociation enthalpy (kcal/mol)
acetoxy: CC(=O)OCC(N)CC=O; CC(=O)OC[CH]N + [CH2]C=O; 73.7
trifluoromethyl: NC(CC=O)CC(F)(F)F; N[CH]CC(F)(F)F + [CH2]C=O; 75.7
cyclopropyl: NC(CC=O)CC1CC1; N[CH]CC1CC1 + [CH2]C=O; 76.6
methoxy: COCC(N)CC=O; COC[CH]N + [CH2]C=O; 76.7
carboxy: NC(CC=O)CC(=O)O; N[CH]CC(=O)O + [CH2]C=O; 77.1

substituent: molecule; product; bond dissociation enthalpy (kcal/mol)
dihydroxyboryl: CC(CCCl)OC(=O)CB(O)O; [CH3] + O=C(CB(O)O)O[CH]CCCl; 90.2
H: CC(=O)OC(C)CCCl; CC(=O)O[CH]CCCl + [CH3]; 90.4
formyl: CC(CCCl)OC(=O)CC=O; [CH3] + O=CCC(=O)O[CH]CCCl; 91.1
trifluoromethyl: CC(CCCl)OC(=O)CC(F)(F)F; [CH3] + O=C(CC(F)(F)F)O[CH]CCCl; 91.4
methoxymethyl: COCCC(=O)OC(C)CCCl; COCCC(=O)O[CH]CCCl + [CH3]; 91.4

## Deprotonation enthalpy

substituent: molecule; product; deprotonation enthalpy (kcal/mol)
formyl: O=CCOC(=O)CCc1ccccc1; O=C[CH-]OC(=O)CCc1ccccc1; 351.8
acetyl: CC(=O)COC(=O)CCc1ccccc1; CC(=O)[CH-]OC(=O)CCc1ccccc1; 355.0
methoxycarbonyl: COC(=O)COC(=O)CCc1ccccc1; COC(=O)[CH-]OC(=O)CCc1ccccc1; 362.5
cyano: N#CCOC(=O)CCc1ccccc1; N#C[CH-]OC(=O)CCc1ccccc1; 363.0
carbamoyl: NC(=O)COC(=O)CCc1ccccc1; NC(=O)[CH-]OC(=O)CCc1ccccc1; 369.5